Calculated conformers of N#C[C@@H](CC(N)=O)C(F)F (gas phase, atoms numbered as in the SMILES, hydrogens last, from a machine-learned potential, ±0.1 kcal/mol)

| conformer | shape | relative energy (kcal/mol) |
| --- | --- | --- |
| 1 | C2-C3-C4-C5 -168°; C3-C4-C5-N6 -175°; C4-C5-N6-H14 0°; C2-C3-C8-F9 54° | 0.00 |
| 2 | C2-C3-C4-C5 59°; C3-C4-C5-N6 -155°; C4-C5-N6-H14 179°; C2-C3-C8-F9 -178° | 0.77 |
| 3 | C2-C3-C4-C5 -154°; C3-C4-C5-N6 -148°; C4-C5-N6-H14 178°; C2-C3-C8-F9 -62° | 0.86 |
| 4 | C2-C3-C4-C5 -70°; C3-C4-C5-N6 150°; C4-C5-N6-H14 -178°; C2-C3-C8-F9 63° | 1.27 |
| 5 | C2-C3-C4-C5 -72°; C3-C4-C5-N6 140°; C4-C5-N6-H14 -13°; C2-C3-C8-F9 57° | 1.37 |